Bond dissociation enthalpy by substituent (calculated, isolated molecules, 298.15 K, machine-learned potential, ±0.02 eV)

substituent: molecule, product, bond dissociation enthalpy (eV)
- carboxy: CC(C)(C)C(O)C(=O)OCC(=O)O, CC(C)(C)C([O])C(=O)OCC(=O)O + [H], 4.740
- cyano: CC(C)(C)C(O)C(=O)OCC#N, CC(C)(C)C([O])C(=O)OCC#N + [H], 4.706
- ethynyl: C#CCOC(=O)C(O)C(C)(C)C, C#CCOC(=O)C([O])C(C)(C)C + [H], 4.727
- ethyl: CCCOC(=O)C(O)C(C)(C)C, CCCOC(=O)C([O])C(C)(C)C + [H], 4.732
- tert-butyl: CC(C)(C)COC(=O)C(O)C(C)(C)C, CC(C)(C)COC(=O)C([O])C(C)(C)C + [H], 4.724
- fluoro: CC(C)(C)C(O)C(=O)OCF, CC(C)(C)C([O])C(=O)OCF + [H], 4.716
- H: COC(=O)C(O)C(C)(C)C, COC(=O)C([O])C(C)(C)C + [H], 4.736
- methylthio: CSCOC(=O)C(O)C(C)(C)C, CSCOC(=O)C([O])C(C)(C)C + [H], 4.746
- hydroxymethyl: CC(C)(C)C(O)C(=O)OCCO, CC(C)(C)C([O])C(=O)OCCO + [H], 4.717
- acetamido: CC(=O)NCOC(=O)C(O)C(C)(C)C, CC(=O)NCOC(=O)C([O])C(C)(C)C + [H], 4.702
- acetoxy: CC(=O)OCOC(=O)C(O)C(C)(C)C, CC(=O)OCOC(=O)C([O])C(C)(C)C + [H], 4.745
- bromo: CC(C)(C)C(O)C(=O)OCBr, CC(C)(C)C([O])C(=O)OCBr + [H], 4.723
- formyl: CC(C)(C)C(O)C(=O)OCC=O, CC(C)(C)C([O])C(=O)OCC=O + [H], 4.705
- mercapto: CC(C)(C)C(O)C(=O)OCS, CC(C)(C)C([O])C(=O)OCS + [H], 4.718
- dimethylamino: CN(C)COC(=O)C(O)C(C)(C)C, CN(C)COC(=O)C([O])C(C)(C)C + [H], 4.754
- phenyl: CC(C)(C)C(O)C(=O)OCc1ccccc1, CC(C)(C)C([O])C(=O)OCc1ccccc1 + [H], 4.728
- hydroxy: CC(C)(C)C(O)C(=O)OCO, CC(C)(C)C([O])C(=O)OCO + [H], 4.726
- acetyl: CC(=O)COC(=O)C(O)C(C)(C)C, CC(=O)COC(=O)C([O])C(C)(C)C + [H], 4.650
- methoxycarbonyl: COC(=O)COC(=O)C(O)C(C)(C)C, COC(=O)COC(=O)C([O])C(C)(C)C + [H], 4.742
- chloro: CC(C)(C)C(O)C(=O)OCCl, CC(C)(C)C([O])C(=O)OCCl + [H], 4.710

- tert-butyl: CC(C)(C)CNC(=O)CC(C)(C)C, CC(C)(C)[CH]NC(=O)CC(C)(C)C + [H], 4.097
- methylthio: CSCNC(=O)CC(C)(C)C, CS[CH]NC(=O)CC(C)(C)C + [H], 3.970
- 4-methoxyphenyl: COc1ccc(CNC(=O)CC(C)(C)C)cc1, COc1ccc([CH]NC(=O)CC(C)(C)C)cc1 + [H], 3.617
- trifluoromethyl: CC(C)(C)CC(=O)NCC(F)(F)F, CC(C)(C)CC(=O)N[CH]C(F)(F)F + [H], 4.111
- acetoxy: CC(=O)OCNC(=O)CC(C)(C)C, CC(=O)O[CH]NC(=O)CC(C)(C)C + [H], 4.239
- ethynyl: C#CCNC(=O)CC(C)(C)C, C#C[CH]NC(=O)CC(C)(C)C + [H], 3.553
- formyl: CC(C)(C)CC(=O)NCC=O, CC(C)(C)CC(=O)N[CH]C=O + [H], 3.452
- acetamido: CC(=O)NCNC(=O)CC(C)(C)C, CC(=O)N[CH]NC(=O)CC(C)(C)C + [H], 4.064
- isopropenyl: C=C(C)CNC(=O)CC(C)(C)C, C=C(C)[CH]NC(=O)CC(C)(C)C + [H], 3.530
- methyl: CCNC(=O)CC(C)(C)C, C[CH]NC(=O)CC(C)(C)C + [H], 4.027
- ethyl: CCCNC(=O)CC(C)(C)C, CC[CH]NC(=O)CC(C)(C)C + [H], 4.058
- cyano: CC(C)(C)CC(=O)NCC#N, CC(C)(C)CC(=O)N[CH]C#N + [H], 3.674
- phenyl: CC(C)(C)CC(=O)NCc1ccccc1, CC(C)(C)CC(=O)N[CH]c1ccccc1 + [H], 3.594
- hydroxy: CC(C)(C)CC(=O)NCO, CC(C)(C)CC(=O)N[CH]O + [H], 4.032
- benzyl: CC(C)(C)CC(=O)NCCc1ccccc1, CC(C)(C)CC(=O)N[CH]Cc1ccccc1 + [H], 4.052
- vinyl: C=CCNC(=O)CC(C)(C)C, C=C[CH]NC(=O)CC(C)(C)C + [H], 3.434
- 4-aminophenyl: CC(C)(C)CC(=O)NCc1ccc(N)cc1, CC(C)(C)CC(=O)N[CH]c1ccc(N)cc1 + [H], 3.600
- methoxycarbonyl: COC(=O)CNC(=O)CC(C)(C)C, COC(=O)[CH]NC(=O)CC(C)(C)C + [H], 3.640
- mercapto: CC(C)(C)CC(=O)NCS, CC(C)(C)CC(=O)N[CH]S + [H], 4.002
- aminomethyl: CC(C)(C)CC(=O)NCCN, CC(C)(C)CC(=O)N[CH]CN + [H], 4.032

substituent: molecule | product | bond dissociation enthalpy (eV)
- ethynyl: C#Cc1ncccc1S(C)(=O)=O | C#Cc1n[c]ccc1S(C)(=O)=O + [H] | 4.678
- amino: CS(=O)(=O)c1cccnc1N | CS(=O)(=O)c1cc[c]nc1N + [H] | 4.664
- trifluoromethyl: CS(=O)(=O)c1cccnc1C(F)(F)F | CS(=O)(=O)c1cc[c]nc1C(F)(F)F + [H] | 4.708
- isopropyl: CC(C)c1ncccc1S(C)(=O)=O | CC(C)c1n[c]ccc1S(C)(=O)=O + [H] | 4.642
- dimethoxyphosphoryloxy: COP(=O)(OC)Oc1ncccc1S(C)(=O)=O | COP(=O)(OC)Oc1n[c]ccc1S(C)(=O)=O + [H] | 4.725
- tert-butyl: CC(C)(C)c1ncccc1S(C)(=O)=O | CC(C)(C)c1n[c]ccc1S(C)(=O)=O + [H] | 4.610
- dimethylamino: CN(C)c1ncccc1S(C)(=O)=O | CN(C)c1n[c]ccc1S(C)(=O)=O + [H] | 4.652
- vinyl: C=Cc1ncccc1S(C)(=O)=O | C=Cc1n[c]ccc1S(C)(=O)=O + [H] | 4.645
- 4-chlorophenyl: CS(=O)(=O)c1cccnc1-c1ccc(Cl)cc1 | CS(=O)(=O)c1cc[c]nc1-c1ccc(Cl)cc1 + [H] | 4.665
- benzyl: CS(=O)(=O)c1cccnc1Cc1ccccc1 | CS(=O)(=O)c1cc[c]nc1Cc1ccccc1 + [H] | 4.659
- bromo: CS(=O)(=O)c1cccnc1Br | CS(=O)(=O)c1cc[c]nc1Br + [H] | 4.715
- phenyl: CS(=O)(=O)c1cccnc1-c1ccccc1 | CS(=O)(=O)c1cc[c]nc1-c1ccccc1 + [H] | 4.659
- acetamido: CC(=O)Nc1ncccc1S(C)(=O)=O | CC(=O)Nc1n[c]ccc1S(C)(=O)=O + [H] | 4.670
- hydroxy: CS(=O)(=O)c1cccnc1O | CS(=O)(=O)c1cc[c]nc1O + [H] | 4.661
- methylsulfonyl: CS(=O)(=O)c1cccnc1S(C)(=O)=O | CS(=O)(=O)c1cc[c]nc1S(C)(=O)=O + [H] | 4.712
- methoxy: COc1ncccc1S(C)(=O)=O | COc1n[c]ccc1S(C)(=O)=O + [H] | 4.699
- hydroperoxy: CS(=O)(=O)c1cccnc1OO | CS(=O)(=O)c1cc[c]nc1OO + [H] | 4.781
- phosphono: CS(=O)(=O)c1cccnc1P(=O)(O)O | CS(=O)(=O)c1cc[c]nc1P(=O)(O)O + [H] | 4.747
- H: 3-methylsulfonylpyridine, CS(=O)(=O)c1cccnc1 | CS(=O)(=O)c1cc[c]nc1 + [H] | 4.678